# Reaction enthalpies from bond strengths (calculated, gas phase, 298.15 K, bond dissociation enthalpies in kJ/mol, ±2 kJ/mol)

CC(=O)OC(C)C1CO1 + CCl (chloromethane) -> CC(C)C1CO1 (isopropyloxirane) + CC(=O)OCl
Broken: C-O in CC(=O)OC(C)C1CO1 364.2, C-Cl in CCl (chloromethane) 349.7
Formed: C-C in CC(C)C1CO1 (isopropyloxirane) 361.9, O-Cl in CC(=O)OCl 196.7
ΔH = 713.9 - 558.6 = 155.3 kJ/mol